# Proton affinities of C=Cc1ccc2ccc(C(N)=O)cc2n1, calculated (gas phase, 298.15 K, ±0.6 kcal/mol)

ion formed	atom	proton affinity (kcal/mol)
C=Cc1ccc2ccc(C(N)=O)cc2[nH+]1	N	228.5
C=Cc1ccc2ccc(C(N)=[OH+])cc2n1	O	215.1